Torsional energies of FC(F)[C@@H]1N[C@@H]1c1cccs1, computed (gas phase, the rest relaxed at each angle, atoms numbered as in the SMILES, hydrogens last, ±0.1 kcal/mol)

F1-C2-C4-N5 angle (degrees),energy (kcal/mol)
-120,3.3
-60,0.3
0,1.3
60,3.2
120,3.3
180,3.5